**Computed conformers of COC(=O)[C@@H](O)/C=C/N(C)C (gas phase, atoms numbered as in the SMILES, hydrogens last, machine-learned potential, ±0.1 kcal/mol)**

conformer,shape,ΔE (kcal/mol)
1,C1-O2-C3-O4 -2°; O2-C3-C5-O6 166°; C3-C5-O6-H16 12°; C3-C5-C7-C8 116°; C7-C8-N9-C10 -8°; hydrogen bond O6-H···O4 2.06 Å,0.00
2,C1-O2-C3-O4 -1°; O2-C3-C5-O6 163°; C3-C5-O6-H16 15°; C3-C5-C7-C8 120°; C7-C8-N9-C10 147°; hydrogen bond O6-H···O4 2.07 Å,0.27
3,C1-O2-C3-O4 -1°; O2-C3-C5-O6 150°; C3-C5-O6-H16 45°; C3-C5-C7-C8 -16°; C7-C8-N9-C10 -147°,1.26
4,C1-O2-C3-O4 1°; O2-C3-C5-O6 -24°; C3-C5-O6-H16 36°; C3-C5-C7-C8 -124°; C7-C8-N9-C10 8°,2.10